**Conformers, computed (gas phase, atoms numbered as in the SMILES, hydrogens last, from a machine-learned potential, ±0.1 kcal/mol)**

**O=C(O)C[SiH2]CF**

conformer: shape | relative energy (kcal/mol)
- 1: O1-C2-O3-H8 0°; O1-C2-C4-Si5 -71°; C2-C4-Si5-C6 73°; C4-Si5-C6-F7 63° | 0.00
- 2: O1-C2-O3-H8 -1°; O1-C2-C4-Si5 75°; C2-C4-Si5-C6 -62°; C4-Si5-C6-F7 -178° | 0.38
- 3: O1-C2-O3-H8 -1°; O1-C2-C4-Si5 -98°; C2-C4-Si5-C6 -59°; C4-Si5-C6-F7 -175° | 0.80
- 4: O1-C2-O3-H8 0°; O1-C2-C4-Si5 2°; C2-C4-Si5-C6 180°; C4-Si5-C6-F7 -54° | 1.62

**CS(=O)(=O)[C@@H]1CC(=O)N(F)C1**

conformer: shape; relative energy (kcal/mol)
- 1: C1-S2-C5-C6 -68°; 0.00
- 2: C1-S2-C5-C6 58°; 0.13
- 3: C1-S2-C5-C6 57°; 1.67
- 4: C1-S2-C5-C6 -70°; 1.93
- 5: C1-S2-C5-C6 -172°; 2.43

**NCN(Cn1nnc2c(C=O)cccc21)[C@@H]1CC[C@H](C(=O)O)C1**

conformer: shape | relative energy (kcal/mol)
- 1: H24-N1-C2-N3 -95°; N1-C2-N3-C4 60°; C2-N3-C4-N5 64°; N3-C4-N5-N6 -112°; C8-C9-C10-O11 180° | 0.00
- 2: H24-N1-C2-N3 -147°; N1-C2-N3-C4 -58°; C2-N3-C4-N5 -59°; N3-C4-N5-N6 109°; C8-C9-C10-O11 179° | 0.42
- 3: H24-N1-C2-N3 88°; N1-C2-N3-C4 48°; C2-N3-C4-N5 157°; N3-C4-N5-N6 120°; C8-C9-C10-O11 -179° | 1.29
- 4: H24-N1-C2-N3 45°; N1-C2-N3-C4 60°; C2-N3-C4-N5 68°; N3-C4-N5-N6 -81°; C8-C9-C10-O11 179° | 1.35
- 5: H24-N1-C2-N3 -96°; N1-C2-N3-C4 57°; C2-N3-C4-N5 65°; N3-C4-N5-N6 -106°; C8-C9-C10-O11 179° | 1.92

**NC(=O)N1CC[C@@H](Cc2ccccc2)C1**

- 1: H16-N1-C2-O3 150°; N1-C2-N4-C5 -173°; C6-C7-C8-C9 177°; C7-C8-C9-C10 76° | 0.00
- 2: H16-N1-C2-O3 17°; N1-C2-N4-C5 -169°; C6-C7-C8-C9 178°; C7-C8-C9-C10 75° | 0.18
- 3: H16-N1-C2-O3 -16°; N1-C2-N4-C5 9°; C6-C7-C8-C9 -65°; C7-C8-C9-C10 -77° | 0.25
- 4: H16-N1-C2-O3 -16°; N1-C2-N4-C5 12°; C6-C7-C8-C9 -179°; C7-C8-C9-C10 -96° | 0.49
- 5: H16-N1-C2-O3 151°; N1-C2-N4-C5 -10°; C6-C7-C8-C9 -63°; C7-C8-C9-C10 105° | 0.50